Computed bonds broken and formed (gas phase, 298.15 K, bond dissociation enthalpies in kJ/mol, machine-learned potential, ±2 kJ/mol):

C=C(C)OC(=O)CC(=O)O + Cl → C=C(C)Cl + O=C(O)CC(=O)O
Broken: C-O in C=C(C)OC(=O)CC(=O)O 418.8, Cl-H in Cl 431.1
Formed: C-Cl in C=C(C)Cl 393.3, O-H in O=C(O)CC(=O)O 465.2
ΔH = 849.9 - 858.5 = -8.6 kJ/mol